Reaction enthalpies from bond strengths, computed (isolated molecules, 298.15 K, bond dissociation enthalpies in kJ/mol, ±2 kJ/mol)

C#Cc1cc(CN)cc(C(N)=O)c1 + C (methane) → C#CC (propyne) + NCc1cccc(C(N)=O)c1; broken C-C in C#Cc1cc(CN)cc(C(N)=O)c1 584, C-H in C (methane) 438; formed C-C in C#CC (propyne) 528, C-H in NCc1cccc(C(N)=O)c1 472; ΔH 1022 - 1000 = 22 kJ/mol